## Bond lengths and angles of C=C/C=C\N (calculated, gas phase, atoms numbered as in the SMILES, hydrogens last)

bond: length (Å)
C1=C2: 1.341
C2-C3: 1.448
C3=C4: 1.346
C4-N5: 1.389

angle: value (degrees)
C1-C2-C3: 124.2
C2-C3-C4: 125.1
C3-C4-N5: 126.6